Calculated positions (Å), a relaxed molecule. Atoms in the order of the SMILES, hydrogens last

**O=C(C[N+](=O)[O-])O/N=C/C(F)(F)F**

O1: at (-2.525, 1.371, -1.500)
C2: at (-1.574, 0.767, -1.116)
C3: at (-1.113, -0.545, -1.711)
N4: at (-1.164, -1.657, -0.715)
O5: at (-1.861, -1.488, 0.272)
O6: at (-0.536, -2.661, -0.991)
O7: at (-0.819, 1.310, -0.108)
N8: at (0.297, 0.528, 0.209)
C9: at (0.898, 1.025, 1.207)
C10: at (2.139, 0.335, 1.699)
F11: at (2.459, -0.724, 0.976)
F12: at (3.164, 1.191, 1.671)
F13: at (1.969, -0.050, 2.964)
H14: at (-0.096, -0.505, -2.086)
H15: at (-1.807, -0.810, -2.502)
H16: at (0.570, 1.916, 1.729)